Enthalpies of isomers of C13H14O2, computed (gas phase, 298.15 K, machine-learned potential, ±0.2 kcal/mol)

isomer: relative enthalpy (kcal/mol)
CC(=O)Cc1cccc(/C=C\[C@H]2CO2)c1: 1.4
CC(=O)Cc1cccc(/C=C/[C@H]2CO2)c1: 0.0